Computed positions (bohr) and forces (hartree/bohr, ±0.00018), a distorted molecule. Atoms in the order of the SMILES, hydrogens last

O=C(O)CN(CC(=O)O)C(=O)O

Energy above the relaxed shape: 0.1512 hartree

19
positions, forces
O 3.111 3.082 -1.266 0.0208 0.0073 -0.0062
C 3.801 0.889 -1.634 -0.2614 0.1231 0.0781
O 5.823 0.235 -2.143 0.1170 -0.1925 -0.0541
C 1.657 -0.964 -1.142 -0.0285 0.0056 -0.1538
N -0.931 -0.053 -0.646 -0.0173 0.0159 -0.0365
C -1.418 1.059 1.797 -0.0040 -0.0719 0.0273
C -1.587 -1.254 3.952 0.0281 0.0225 -0.0814
O -1.104 -3.445 3.522 -0.0092 0.0120 0.0098
O -2.091 -0.249 6.128 -0.0017 0.1141 -0.0658
C -2.864 0.270 -2.502 -0.0113 0.0513 -0.0075
O -5.052 1.374 -2.164 0.1080 -0.0669 -0.0184
O -1.783 -0.367 -5.004 0.0035 0.0032 0.0944
H 7.052 1.312 -2.183 0.0949 0.0989 -0.0035
H 2.094 -2.036 0.251 0.0311 -0.0763 0.0945
H 1.701 -2.298 -3.034 -0.0095 0.0290 0.0503
H 0.092 2.259 2.470 -0.0040 0.0108 -0.0048
H -3.326 1.719 1.742 -0.0054 0.0203 0.0026
H -2.187 -1.505 7.148 -0.0100 -0.1142 0.1085
H -3.121 -0.133 -6.084 -0.0413 0.0079 -0.0333